Conformers, computed (isolated molecules, atoms numbered as in the SMILES, hydrogens last, ±0.1 kcal/mol)

**C[C@@H](CCl)N=[N+]=[N-]**

conformer,shape,ΔE (kcal/mol)
1,C1-C2-C3-Cl4 -176°; C1-C2-N5-N6 147°,0.00
2,C1-C2-C3-Cl4 -66°; C1-C2-N5-N6 62°,0.05
3,C1-C2-C3-Cl4 -65°; C1-C2-N5-N6 -50°,0.18
4,C1-C2-C3-Cl4 61°; C1-C2-N5-N6 -37°,0.23
5,C1-C2-C3-Cl4 60°; C1-C2-N5-N6 180°,0.99

**CSCC(F)F**

conformer,shape,ΔE (kcal/mol)
1,C1-S2-C3-C4 -79°; S2-C3-C4-F5 -174°,0.00
2,C1-S2-C3-C4 -80°; S2-C3-C4-F5 -70°,1.34
3,C1-S2-C3-C4 -82°; S2-C3-C4-F5 -59°,1.68
4,C1-S2-C3-C4 -163°; S2-C3-C4-F5 -63°,2.04
5,C1-S2-C3-C4 -180°; S2-C3-C4-F5 60°,3.40

**OCCC(O)(O)Cc1ccncc1**

conformer,shape,ΔE (kcal/mol)
1,H14-O1-C2-C3 -170°; O1-C2-C3-C4 63°; C2-C3-C4-O5 53°; C3-C4-O5-H19 -176°; C3-C4-O6-H20 42°; hydrogen bond O6-H···O1 1.91 Å,0.00
2,H14-O1-C2-C3 172°; O1-C2-C3-C4 -63°; C2-C3-C4-O5 66°; C3-C4-O5-H19 -38°; C3-C4-O6-H20 167°; hydrogen bond O5-H···O1 1.89 Å,0.40
3,H14-O1-C2-C3 -72°; O1-C2-C3-C4 -63°; C2-C3-C4-O5 61°; C3-C4-O5-H19 -39°; C3-C4-O6-H20 166°; hydrogen bond O5-H···O1 1.91 Å,0.69
4,H14-O1-C2-C3 170°; O1-C2-C3-C4 -63°; C2-C3-C4-O5 66°; C3-C4-O5-H19 -39°; C3-C4-O6-H20 162°; hydrogen bond O5-H···O1 1.89 Å,0.92
5,H14-O1-C2-C3 45°; O1-C2-C3-C4 -64°; C2-C3-C4-O5 180°; C3-C4-O5-H19 173°; C3-C4-O6-H20 69°; hydrogen bond O1-H···O6 2.02 Å,1.91

**c1ncc(CCSc2ccn[nH]2)nn1**

conformer,shape,ΔE (kcal/mol)
1,C3-C4-C5-C6 -81°; C4-C5-C6-S7 -57°; C5-C6-S7-C8 -60°; C6-S7-C8-C9 -99°; hydrogen bond N12-H···N13 2.10 Å,0.00
2,C3-C4-C5-C6 -64°; C4-C5-C6-S7 -64°; C5-C6-S7-C8 82°; C6-S7-C8-C9 76°,2.18
3,C3-C4-C5-C6 -116°; C4-C5-C6-S7 62°; C5-C6-S7-C8 65°; C6-S7-C8-C9 -102°,2.94
4,C3-C4-C5-C6 -65°; C4-C5-C6-S7 -56°; C5-C6-S7-C8 -63°; C6-S7-C8-C9 86°,3.40

**CC(=O)[C@@H]1C(=O)NC(=O)[C@H]1Cc1ccccc1**

conformer,shape,ΔE (kcal/mol)
1,C1-C2-C4-C5 -70°; C8-C10-C11-C12 70°; C10-C11-C12-C13 99°,0.00
2,C1-C2-C4-C5 -82°; C8-C10-C11-C12 175°; C10-C11-C12-C13 -116°,0.38

**c1ccc(CCCc2cccc(C3CC3)c2)cc1**

conformer,shape,ΔE (kcal/mol)
1,C3-C4-C5-C6 125°; C4-C5-C6-C7 -58°; C5-C6-C7-C8 -57°; C6-C7-C8-C9 -65°; C11-C12-C13-C14 150°,0.00
2,C3-C4-C5-C6 -118°; C4-C5-C6-C7 60°; C5-C6-C7-C8 62°; C6-C7-C8-C9 67°; C11-C12-C13-C14 122°,0.49
3,C3-C4-C5-C6 -118°; C4-C5-C6-C7 58°; C5-C6-C7-C8 57°; C6-C7-C8-C9 60°; C11-C12-C13-C14 46°,0.57
4,C3-C4-C5-C6 -64°; C4-C5-C6-C7 -63°; C5-C6-C7-C8 -62°; C6-C7-C8-C9 115°; C11-C12-C13-C14 130°,0.62
5,C3-C4-C5-C6 -65°; C4-C5-C6-C7 -59°; C5-C6-C7-C8 -59°; C6-C7-C8-C9 124°; C11-C12-C13-C14 145°,0.70